Calculated proton affinities (isolated molecules, 298.15 K, machine-learned potential, ±0.02 eV)

C#CCC(C)O

ion formed	atom	proton affinity (eV)
C#CCC(C)[OH2+]	O	8.312

CN=C(CC(C)=O)OC

ion formed	atom	proton affinity (eV)
C[NH+]=C(CC(C)=O)OC	N	10.132
CN=C(CC(C)=[OH+])OC	O	8.938

c1cc2c(nn1)SCC2

ion formed	atom	proton affinity (eV)
c1cc2c([nH+]n1)SCC2	N	9.790
c1cc2c(n[nH+]1)SCC2	N	9.779
c1cc2c(nn1)[SH+]CC2	S	8.259

C=NCC(C)C

ion formed	atom	proton affinity (eV)
C=[NH+]CC(C)C	N	9.542

CC(=O)NCC(N)(O)S

ion formed	atom	proton affinity (eV)
CC(=O)NCC([NH3+])(O)S	N	9.709
CC(=[OH+])NCC(N)(O)S	O	9.454

NNC(=S)NF

ion formed	atom	proton affinity (eV)
NNC(=[SH+])NF	S	8.888
[NH3+]NC(=S)NF	N	8.589